Relaxed molecules, computed positions (Å). Atoms in the order of the SMILES, hydrogens last

28
C12H14O2
C 1.887 -0.657 -1.513
C 1.026 -1.101 -0.367
C 0.249 -2.185 -0.481
C -0.677 -2.748 0.562
C -2.107 -2.500 0.162
O -2.811 -1.621 0.587
O -2.523 -3.371 -0.779
C 1.115 -0.233 0.863
C 0.538 1.144 0.623
C -0.841 1.307 0.482
C -1.379 2.565 0.242
C -0.548 3.677 0.139
C 0.825 3.522 0.279
C 1.362 2.261 0.520
H 1.774 -1.312 -2.374
H 2.938 -0.649 -1.218
H 1.631 0.360 -1.812
H 0.254 -2.717 -1.426
H -0.524 -3.824 0.647
H -0.528 -2.291 1.534
H -3.424 -3.110 -1.010
H 2.167 -0.131 1.140
H 0.604 -0.694 1.707
H -1.496 0.448 0.561
H -2.450 2.678 0.140
H -0.970 4.655 -0.046
H 1.479 4.379 0.203
H 2.433 2.145 0.631

Bonds of each atom but hydrogen, with their lengths:
C1: C2 1.501, H15 1.088, H16 1.092, H17 1.091
C2: C1 1.501, C3 1.339, C8 1.508
C3: C2 1.339, C4 1.504, H18 1.084
C4: C3 1.504, C5 1.505, H19 1.090, H20 1.084
C5: C4 1.505, O6 1.204, O7 1.348
O6: C5 1.204
O7: C5 1.348, H21 0.966
C8: C2 1.508, C9 1.512, H22 1.093, H23 1.089
C9: C8 1.512, C10 1.396, C14 1.392
C10: C9 1.396, C11 1.389, H24 1.083
C11: C10 1.389, C12 1.392, H25 1.082
C12: C11 1.392, C13 1.389, H26 1.081
C13: C12 1.389, C14 1.392, H27 1.081
C14: C9 1.392, C13 1.392, H28 1.083

Double bonds: C2=C3, C5=O6
Aromatic bonds: C9:C10, C9:C14, C10:C11, C11:C12, C12:C13, C13:C14

SMILES: C/C(=C/CC(=O)O)Cc1ccccc1

---

26
C9H16O
C -0.010 1.159 3.655
C 0.358 0.024 3.060
C 0.522 -0.136 1.581
C -0.622 -0.964 0.992
O -1.860 -0.284 1.153
C -0.461 -1.262 -0.489
C -0.363 -0.051 -1.394
C -0.322 -0.317 -2.917
C 0.676 0.852 -3.056
C 0.983 0.704 -1.552
H -0.167 2.064 3.083
H -0.146 1.217 4.726
H 0.508 -0.864 3.665
H 0.532 0.842 1.100
H 1.467 -0.635 1.356
H -0.662 -1.921 1.529
H -1.900 0.037 2.058
H -1.324 -1.860 -0.794
H 0.426 -1.889 -0.623
H -1.162 0.653 -1.160
H 0.161 -1.273 -3.125
H -1.259 -0.265 -3.469
H 0.161 1.788 -3.264
H 1.500 0.737 -3.757
H 1.825 0.031 -1.384
H 1.136 1.613 -0.973

Bonds of each atom but hydrogen, with their lengths:
C1: C2 1.333, H11 1.082, H12 1.081
C2: C1 1.333, C3 1.497, H13 1.085
C3: C2 1.497, C4 1.530, H14 1.090, H15 1.092
C4: C3 1.530, O5 1.422, C6 1.519, H16 1.098
O5: C4 1.422, H17 0.961
C6: C4 1.519, C7 1.515, H18 1.093, H19 1.094
C7: C6 1.515, C8 1.547, C10 1.551, H20 1.090
C8: C7 1.547, C9 1.543, H21 1.091, H22 1.089
C9: C8 1.543, C10 1.542, H23 1.088, H24 1.088
C10: C7 1.551, C9 1.542, H25 1.091, H26 1.089

Double bond: C1=C2

SMILES: C=CC[C@@H](O)CC1CCC1